Reaction enthalpies from bond strengths (calculated, gas phase, 298.15 K, bond dissociation enthalpies in kJ/mol, ±2 kJ/mol)

CC(C)COc1cccc(S)c1 + ClCl -> CC(C)COc1cc(S)cc(Cl)c1 + Cl
Broken: C-H in CC(C)COc1cccc(S)c1 470.0, Cl-Cl in ClCl 242.0
Formed: C-Cl in CC(C)COc1cc(S)cc(Cl)c1 403.6, H-Cl in Cl 431.1
ΔH = 712.0 - 834.7 = -122.7 kJ/mol